## Computed molecules in contact (isolated molecules, best geometry found, against the relaxed molecules far apart, from a machine-learned potential, ±0.1 kcal/mol)

pair                                    energy gained on contact (kcal/mol)  closest contact
C/N=N/CS with phenol (Oc1ccccc1)        7.0                                  H···H 2.52 Å
NC(=O)C=S with trimethylamine (CN(C)C)  10.1                                 H···N 1.90 Å
C=C(O)C[SiH3] with ethylene (C=C)       3.6                                  H···C 2.42 Å